Bond dissociation enthalpy by substituent (computed, gas phase, 298.15 K, ±2 kJ/mol)

| substituent | molecule | product | bond dissociation enthalpy (kJ/mol) |
| --- | --- | --- | --- |
| tert-butyl | CC(=O)NCC(O)CC(C)(C)C | CC(=O)NC[CH]CC(C)(C)C + [OH] | 401.5 |
| bromo | CC(=O)NCC(O)CBr | CC(=O)NC[CH]CBr + [OH] | 402.2 |
| ethyl | CCCC(O)CNC(C)=O | CCC[CH]CNC(C)=O + [OH] | 407.6 |
| acetyl | CC(=O)CC(O)CNC(C)=O | CC(=O)C[CH]CNC(C)=O + [OH] | 407.9 |
| trifluoromethyl | CC(=O)NCC(O)CC(F)(F)F | CC(=O)NC[CH]CC(F)(F)F + [OH] | 409.9 |
| chloro | CC(=O)NCC(O)CCl | CC(=O)NC[CH]CCl + [OH] | 411.4 |
| methyl | CCC(O)CNC(C)=O | CC[CH]CNC(C)=O + [OH] | 412.5 |
| nitro | CC(=O)NCC(O)C[N+](=O)[O-] | CC(=O)NC[CH]C[N+](=O)[O-] + [OH] | 413.6 |
| hydroxy | CC(=O)NCC(O)CO | CC(=O)NC[CH]CO + [OH] | 413.9 |
| phenyl | CC(=O)NCC(O)Cc1ccccc1 | CC(=O)NC[CH]Cc1ccccc1 + [OH] | 414.5 |
| acetamido | CC(=O)NCC(O)CNC(C)=O | CC(=O)NC[CH]CNC(C)=O + [OH] | 415.0 |
| cyano | CC(=O)NCC(O)CC#N | CC(=O)NC[CH]CC#N + [OH] | 417.0 |

| substituent | molecule | product | bond dissociation enthalpy (kJ/mol) |
| --- | --- | --- | --- |
| dimethylphosphino | CC(=O)Cc1ccc(P(C)C)cc1 | CC(=O)Cc1c[c]c(P(C)C)cc1 + [H] | 466.0 |
| aminomethyl | CC(=O)Cc1ccc(CN)cc1 | CC(=O)Cc1c[c]c(CN)cc1 + [H] | 470.8 |
| methoxy | COc1ccc(CC(C)=O)cc1 | COc1[c]cc(CC(C)=O)cc1 + [H] | 470.9 |
| amino | CC(=O)Cc1ccc(N)cc1 | CC(=O)Cc1c[c]c(N)cc1 + [H] | 473.6 |
| methoxycarbonyl | COC(=O)c1ccc(CC(C)=O)cc1 | COC(=O)c1[c]cc(CC(C)=O)cc1 + [H] | 475.8 |
| nitro | CC(=O)Cc1ccc([N+](=O)[O-])cc1 | CC(=O)Cc1c[c]c([N+](=O)[O-])cc1 + [H] | 483.5 |

| substituent | molecule | product | bond dissociation enthalpy (kJ/mol) |
| --- | --- | --- | --- |
| acetyl | C=Cc1ncccc1C(C)=O | C=Cc1ncc[c]c1C(C)=O + [H] | 462.6 |
| isopropyl | C=Cc1ncccc1C(C)C | C=Cc1ncc[c]c1C(C)C + [H] | 463.5 |
| dimethylamino | C=Cc1ncccc1N(C)C | C=Cc1ncc[c]c1N(C)C + [H] | 466.4 |
| cyclopropyl | C=Cc1ncccc1C1CC1 | C=Cc1ncc[c]c1C1CC1 + [H] | 468.1 |
| vinyl | C=Cc1cccnc1C=C | C=Cc1[c]ccnc1C=C + [H] | 468.2 |
| H | 2-vinylpyridine (C=Cc1ccccn1) | C=Cc1c[c]ccn1 + [H] | 468.5 |
| phenyl | C=Cc1ncccc1-c1ccccc1 | C=Cc1ncc[c]c1-c1ccccc1 + [H] | 470.1 |
| hydroxy | C=Cc1ncccc1O | C=Cc1ncc[c]c1O + [H] | 471.1 |
| methoxycarbonyl | C=Cc1ncccc1C(=O)OC | C=Cc1ncc[c]c1C(=O)OC + [H] | 471.3 |
| bromo | C=Cc1ncccc1Br | C=Cc1ncc[c]c1Br + [H] | 473.9 |
| acetoxy | C=Cc1ncccc1OC(C)=O | C=Cc1ncc[c]c1OC(C)=O + [H] | 474.9 |
| methylsulfonyl | C=Cc1ncccc1S(C)(=O)=O | C=Cc1ncc[c]c1S(C)(=O)=O + [H] | 478.9 |